Conformers, calculated (gas phase, atoms numbered as in the SMILES, hydrogens last, machine-learned potential, ±0.1 kcal/mol)

CP(C)/C=C/C=C\C=C\C#N

conformer,shape,ΔE (kcal/mol)
1,C1-P2-C4-C5 -131°; C4-C5-C6-C7 180°; C6-C7-C8-C9 -180°,0.00
2,C1-P2-C4-C5 -128°; C4-C5-C6-C7 -42°; C6-C7-C8-C9 173°,2.69
3,C1-P2-C4-C5 -50°; C4-C5-C6-C7 180°; C6-C7-C8-C9 180°,2.81
4,C1-P2-C4-C5 -129°; C4-C5-C6-C7 -173°; C6-C7-C8-C9 38°,3.48
5,C1-P2-C4-C5 -176°; C4-C5-C6-C7 177°; C6-C7-C8-C9 -38°,4.63

OC[C@H]1C[C@H]1CCl

conformer,shape,ΔE (kcal/mol)
1,H8-O1-C2-C3 60°; O1-C2-C3-C4 -157°; C4-C5-C6-Cl7 150°,0.00
2,H8-O1-C2-C3 -89°; O1-C2-C3-C4 -38°; C4-C5-C6-Cl7 137°,2.07
3,H8-O1-C2-C3 -52°; O1-C2-C3-C4 82°; C4-C5-C6-Cl7 147°,2.15
4,H8-O1-C2-C3 -173°; O1-C2-C3-C4 -19°; C4-C5-C6-Cl7 148°,2.27
5,H8-O1-C2-C3 -60°; O1-C2-C3-C4 -140°; C4-C5-C6-Cl7 -81°,2.45

16
OC[C@H]1C[C@H]1CCl conformer 1, 0.00 kcal/mol
O 1.2470 1.7360 -1.1584
C 0.9140 0.3645 -1.2507
C -0.5079 0.0856 -0.8546
C -0.9026 -1.2850 -0.3844
C -0.9007 -0.1293 0.5840
C 0.1094 -0.1286 1.6817
Cl 0.5769 1.5477 2.1486
H 1.1171 2.0044 -0.2438
H 1.0614 0.0926 -2.2949
H 1.6024 -0.2496 -0.6601
H -1.2387 0.6182 -1.4474
H -0.1091 -2.0122 -0.2765
H -1.8515 -1.6923 -0.6959
H -1.8661 0.2652 0.8680
H -0.2806 -0.5869 2.5855
H 1.0290 -0.6303 1.3987

16
OC[C@H]1C[C@H]1CCl conformer 2, 2.07 kcal/mol
O 0.9897 -1.0505 1.3311
C 0.4853 -1.5854 0.1186
C -0.5263 -0.7086 -0.5808
C -1.5457 0.0911 0.1688
C -0.4750 0.7943 -0.6371
C 0.5337 1.6135 0.1007
Cl 2.2078 1.3659 -0.5320
H 1.7621 -0.5249 1.1088
H 1.3050 -1.8078 -0.5679
H 0.0037 -2.5291 0.3758
H -0.8785 -1.1602 -1.5004
H -1.4238 0.1293 1.2422
H -2.5640 0.1163 -0.1868
H -0.7831 1.2217 -1.5813
H 0.3354 2.6746 -0.0126
H 0.5735 1.3597 1.1528

16
OC[C@H]1C[C@H]1CCl conformer 3, 2.15 kcal/mol
O -0.9064 1.2734 -2.2013
C -0.9360 0.2773 -1.1895
C 0.4482 -0.1065 -0.7557
C 1.1730 0.7428 0.2574
C 0.7395 -0.6570 0.6103
C -0.3352 -0.8423 1.6316
Cl -1.3320 -2.2907 1.2740
H -0.3508 1.9892 -1.8859
H -1.5283 0.6188 -0.3359
H -1.4511 -0.5751 -1.6267
H 1.0577 -0.5110 -1.5521
H 0.6134 1.5509 0.7107
H 2.2256 0.9366 0.1240
H 1.5170 -1.4069 0.6493
H 0.0848 -0.9989 2.6209
H -1.0193 -0.0008 1.6691

16
OC[C@H]1C[C@H]1CCl conformer 4, 2.27 kcal/mol
O -1.3061 1.2283 0.6482
C -1.2223 -0.1544 0.9786
C -0.4861 -0.9048 -0.1003
C -0.3091 -0.3333 -1.4768
C 0.8878 -0.5278 -0.5769
C 1.5940 0.6759 -0.0470
Cl 2.2861 0.3524 1.5843
H -1.6744 1.6888 1.4031
H -0.7048 -0.2847 1.9325
H -2.2269 -0.5763 1.0701
H -0.6640 -1.9706 -0.0506
H -0.6459 0.6823 -1.6194
H -0.4205 -0.9866 -2.3283
H 1.5388 -1.3585 -0.8136
H 0.9189 1.5146 0.0714
H 2.4344 0.9548 -0.6753

CC(C)(C)c1[nH]c(S)c(C(=O)OCC=O)c1CO

conformer,shape,ΔE (kcal/mol)
1,C1-C2-C5-N6 -118°; N6-C7-S8-H29 -171°; C7-C9-C10-O11 -9°; C9-C10-O12-C13 167°; C10-O12-C13-C14 -83°; hydrogen bond O18-H···O15 2.17 Å,0.00
2,C1-C2-C5-N6 -3°; N6-C7-S8-H29 -165°; C7-C9-C10-O11 167°; C9-C10-O12-C13 177°; C10-O12-C13-C14 -174°; hydrogen bond O18-H···O11 2.02 Å,0.68
3,C1-C2-C5-N6 5°; N6-C7-S8-H29 176°; C7-C9-C10-O11 9°; C9-C10-O12-C13 179°; C10-O12-C13-C14 68°,1.03
4,C1-C2-C5-N6 -3°; N6-C7-S8-H29 25°; C7-C9-C10-O11 165°; C9-C10-O12-C13 173°; C10-O12-C13-C14 -73°; hydrogen bond O18-H···O11 2.04 Å,2.43

C=Cn1nnc(N[C@H](c2ncco2)[C@H](NC(C)=O)n2cnnc2)n1

conformer,shape,ΔE (kcal/mol)
1,C1-C2-N3-N4 -180°; N5-C6-N7-C8 -26°; C6-N7-C8-C9 -137°; N7-C8-C9-N10 -26°; N7-C8-C14-N15 -66°; hydrogen bond N15-H···N5 2.09 Å,0.00
2,C1-C2-N3-N4 176°; N5-C6-N7-C8 -166°; C6-N7-C8-C9 -173°; N7-C8-C9-N10 171°; N7-C8-C14-N15 -174°; hydrogen bond N15-H···N10 2.19 Å,0.72
3,C1-C2-N3-N4 -1°; N5-C6-N7-C8 162°; C6-N7-C8-C9 -72°; N7-C8-C9-N10 180°; N7-C8-C14-N15 -176°; hydrogen bond N15-H···N10 2.13 Å,2.21
4,C1-C2-N3-N4 -177°; N5-C6-N7-C8 162°; C6-N7-C8-C9 -131°; N7-C8-C9-N10 -29°; N7-C8-C14-N15 -67°,2.48
5,C1-C2-N3-N4 0°; N5-C6-N7-C8 -17°; C6-N7-C8-C9 -150°; N7-C8-C9-N10 -1°; N7-C8-C14-N15 -171°,3.99

C=Cn1nnc(N[C@H](c2ncco2)[C@@H](NC(C)=O)n2cnnc2)n1

conformer,shape,ΔE (kcal/mol)
1,C1-C2-N3-N4 179°; N5-C6-N7-C8 24°; C6-N7-C8-C9 -176°; N7-C8-C9-N10 -63°; N7-C8-C14-N15 59°; hydrogen bond N15-H···N10 2.21 Å,0.00
2,C1-C2-N3-N4 180°; N5-C6-N7-C8 -21°; C6-N7-C8-C9 -62°; N7-C8-C9-N10 -57°; N7-C8-C14-N15 61°; hydrogen bond N15-H···N10 2.21 Å,0.63
3,C1-C2-N3-N4 3°; N5-C6-N7-C8 153°; C6-N7-C8-C9 -140°; N7-C8-C9-N10 3°; N7-C8-C14-N15 -64°; hydrogen bond N7-H···N10 2.18 Å; hydrogen bond N15-H···N24 2.08 Å,1.42
4,C1-C2-N3-N4 -1°; N5-C6-N7-C8 161°; C6-N7-C8-C9 -62°; N7-C8-C9-N10 -58°; N7-C8-C14-N15 61°; hydrogen bond N15-H···N10 2.21 Å,1.66
5,C1-C2-N3-N4 179°; N5-C6-N7-C8 -34°; C6-N7-C8-C9 -94°; N7-C8-C9-N10 165°; N7-C8-C14-N15 -55°,2.04

C/N=C(/CN(C)C)C(F)(F)F

conformer,shape,ΔE (kcal/mol)
1,N2-C3-C4-N5 111°; C3-C4-N5-C6 162°; N2-C3-C8-F9 50°,0.00
2,N2-C3-C4-N5 89°; C3-C4-N5-C6 -61°; N2-C3-C8-F9 56°,1.95
3,N2-C3-C4-N5 2°; C3-C4-N5-C6 164°; N2-C3-C8-F9 179°,2.24
4,N2-C3-C4-N5 -85°; C3-C4-N5-C6 171°; N2-C3-C8-F9 -179°,3.19